Isomers, computed (isolated molecules, 298.15 K)

C12H10N2 (±0.03 eV)

isomer	relative enthalpy (eV)
N#C[C@@H]1C=C[C@H](c2ccncc2)C=C1	0.374
N#Cc1ccc(N2C=CC=CC2)cc1	0.214
N#Cc1ccc(C2C=CNC=C2)cc1	0.000

C3H4BF3O3 (±0.009 eV)

isomer	relative enthalpy (eV)
OB(O)[C@H]1O[C@H]1C(F)(F)F	0.049
OB(O)[C@H]1O[C@@H]1C(F)(F)F	0.000

C7H10O3 (±0.009 eV)

isomer	relative enthalpy (eV)
CC(=O)O/C=C\[C@H]1C[C@@H]1O	0.058
CC(=O)O/C=C/[C@H]1C[C@@H]1O	0.041
CC(=O)O/C=C/[C@H]1C[C@H]1O	0.025
CC(=O)O/C=C\[C@H]1C[C@H]1O	0.000

C3H4FNO2 (±0.007 eV)

isomer	relative enthalpy (eV)
O=C1N[C@H](O)[C@H]1F	0.051
O=C1N[C@H](O)[C@@H]1F	0.000

C12H13NO2 (±0.011 eV)

isomer	relative enthalpy (eV)
Nc1ccc(/C=C\[C@H](C=O)[C@@H]2CO2)cc1	0.065
Nc1ccc(/C=C\[C@H](C=O)[C@H]2CO2)cc1	0.051
Nc1ccc(/C=C/[C@H](C=O)[C@@H]2CO2)cc1	0.009
Nc1ccc(/C=C/[C@H](C=O)[C@H]2CO2)cc1	0.000

C10H19BrFNO3Si (±0.012 eV)

isomer	relative enthalpy (eV)
CN1[C@H](O)[C@H]([Si](C)(C)C)[C@@H](Br)[C@@H](C(=O)O)[C@H]1F	0.120
CN1[C@H](O)[C@H]([Si](C)(C)C)[C@H](Br)[C@@H](C(=O)O)[C@H]1F	0.036
CN1[C@H](O)[C@H]([Si](C)(C)C)[C@H](Br)[C@H](C(=O)O)[C@H]1F	0.014
CN1[C@H](O)[C@H]([Si](C)(C)C)[C@@H](Br)[C@H](C(=O)O)[C@H]1F	0.000

C13H15F3N2O4S (±0.014 eV)

isomer	relative enthalpy (eV)
O=S(=O)(c1ccoc1C(F)(F)F)[C@H]1C[C@H]2NCC[C@]2(/C=N/O)C1	0.521
O=S(=O)(c1ccoc1C(F)(F)F)[C@H]1C[C@H]2NCC[C@@]2(/C=N\O)C1	0.112
O=S(=O)(c1ccoc1C(F)(F)F)[C@H]1C[C@@H]2NCC[C@]2(/C=N/O)C1	0.011
O=S(=O)(c1ccoc1C(F)(F)F)[C@H]1C[C@H]2NCC[C@@]2(/C=N/O)C1	0.000

C14H22N4O2 (±0.013 eV)

isomer	relative enthalpy (eV)
CN[C@]12CCC[C@@H](C(=O)Nc3ncc[nH]3)[C@@H]1COCC2	0.097
CN[C@]12CCC[C@H](C(=O)Nc3ncc[nH]3)[C@@H]1COCC2	0.043
CN[C@]12CCC[C@@H](C(=O)Nc3ncc[nH]3)[C@H]1COCC2	0.008
CN[C@]12CCC[C@H](C(=O)Nc3ncc[nH]3)[C@H]1COCC2	0.000